Calculated electron affinities of radicals (isolated molecules, 298.15 K, ±0.5 kcal/mol)

radical                 anion                   electron affinity (kcal/mol)
[O]C(=O)N1CC(F)CC1=O    O=C([O-])N1CC(F)CC1=O   90.8
O=C(O)N1CC(F)[CH]C1=O   O=C(O)N1CC(F)[CH-]C1=O  74.3
[O]C(=O)N1CC(O)CC1=O    O=C([O-])N1CC(O)CC1=O   90.6
[O]C1CC(=O)N(C(=O)O)C1  O=C(O)N1CC([O-])CC1=O   68.6
O=C(O)N1CC(O)[CH]C1=O   O=C(O)N1CC(O)[CH-]C1=O  71.0